## Bond dissociation enthalpy by substituent, calculated (isolated molecules, 298.15 K, ±0.4 kcal/mol)

substituent: molecule | product | bond dissociation enthalpy (kcal/mol)
2-furyl: OCC(Br)c1ccco1 | OC[CH]c1ccco1 + [Br] | 56.8
2-thienyl: OCC(Br)c1cccs1 | OC[CH]c1cccs1 + [Br] | 57.5
vinyl: C=CC(Br)CO | C=C[CH]CO + [Br] | 59.4
propynyl: CC#CC(Br)CO | CC#C[CH]CO + [Br] | 59.8
4-(trifluoromethyl)phenyl: OCC(Br)c1ccc(C(F)(F)F)cc1 | OC[CH]c1ccc(C(F)(F)F)cc1 + [Br] | 60.7
4-pyridyl: OCC(Br)c1ccncc1 | OC[CH]c1ccncc1 + [Br] | 61.2
4-methylphenyl: Cc1ccc(C(Br)CO)cc1 | Cc1ccc([CH]CO)cc1 + [Br] | 61.3
acetyl: CC(=O)C(Br)CO | CC(=O)[CH]CO + [Br] | 63.0
mercapto: OCC(S)Br | OC[CH]S + [Br] | 63.9
methylthio: CSC(Br)CO | CS[CH]CO + [Br] | 64.6
acetamido: CC(=O)NC(Br)CO | CC(=O)N[CH]CO + [Br] | 66.9
methylsulfonyl: CS(=O)(=O)C(Br)CO | CS(=O)(=O)[CH]CO + [Br] | 67.9
dimethylamino: CN(C)C(Br)CO | CN(C)[CH]CO + [Br] | 69.8
hydroxy: OCC(O)Br | O[CH]CO + [Br] | 70.2
trimethylsilyl: C[Si](C)(C)C(Br)CO | C[Si](C)(C)[CH]CO + [Br] | 71.1
cyanomethyl: N#CCC(Br)CO | N#CC[CH]CO + [Br] | 71.9
2-hydroxyethyl: OCCC(Br)CO | OC[CH]CCO + [Br] | 72.0
methoxymethyl: COCC(Br)CO | COC[CH]CO + [Br] | 72.2
fluoromethyl: OCC(Br)CF | OC[CH]CF + [Br] | 72.3
cyclobutyl: OCC(Br)C1CCC1 | OC[CH]C1CCC1 + [Br] | 73.3

tert-butyl: CC(C)(C)c1ccccc1C1CC1 | CC(C)(C)c1[c]cccc1C1CC1 + [H] | 109.6
acetyl: CC(=O)c1ccccc1C1CC1 | CC(=O)c1[c]cccc1C1CC1 + [H] | 111.1
isopropyl: CC(C)c1ccccc1C1CC1 | CC(C)c1[c]cccc1C1CC1 + [H] | 111.3
cyclopropyl: c1ccc(C2CC2)c(C2CC2)c1 | [c]1cccc(C2CC2)c1C1CC1 + [H] | 111.4
dimethylamino: CN(C)c1ccccc1C1CC1 | CN(C)c1[c]cccc1C1CC1 + [H] | 111.7
ethyl: CCc1ccccc1C1CC1 | CCc1[c]cccc1C1CC1 + [H] | 112.0
methoxy: COc1ccccc1C1CC1 | COc1[c]cccc1C1CC1 + [H] | 112.2
H: c1ccc(C2CC2)cc1 | [c]1cccc(C2CC2)c1 + [H] | 112.4
mercapto: Sc1ccccc1C1CC1 | Sc1[c]cccc1C1CC1 + [H] | 112.5
phenyl: c1ccc(-c2ccccc2C2CC2)cc1 | [c]1cccc(C2CC2)c1-c1ccccc1 + [H] | 112.6
amino: Nc1ccccc1C1CC1 | Nc1[c]cccc1C1CC1 + [H] | 113.0
methoxycarbonyl: COC(=O)c1ccccc1C1CC1 | COC(=O)c1[c]cccc1C1CC1 + [H] | 113.1
acetamido: CC(=O)Nc1ccccc1C1CC1 | CC(=O)Nc1[c]cccc1C1CC1 + [H] | 113.1
formyl: O=Cc1ccccc1C1CC1 | O=Cc1[c]cccc1C1CC1 + [H] | 113.2
trifluoromethyl: FC(F)(F)c1ccccc1C1CC1 | FC(F)(F)c1[c]cccc1C1CC1 + [H] | 113.6
chloro: Clc1ccccc1C1CC1 | Clc1[c]cccc1C1CC1 + [H] | 114.2
cyano: N#Cc1ccccc1C1CC1 | N#Cc1[c]cccc1C1CC1 + [H] | 114.2
acetoxy: CC(=O)Oc1ccccc1C1CC1 | CC(=O)Oc1[c]cccc1C1CC1 + [H] | 114.6
hydroxy: Oc1ccccc1C1CC1 | Oc1[c]cccc1C1CC1 + [H] | 114.7
nitro: O=[N+]([O-])c1ccccc1C1CC1 | O=[N+]([O-])c1[c]cccc1C1CC1 + [H] | 115.3

H: ClC1C=CC1 | ClC1[CH]C=C1 + [H] | 91.4
propargyl: C#CCC1=CC(Cl)C1 | C#CCC1=CC(Cl)[CH]1 + [H] | 91.7
allyl: C=CCC1=CC(Cl)C1 | C=CCC1=CC(Cl)[CH]1 + [H] | 91.9
mercapto: SC1=CC(Cl)C1 | SC1=CC(Cl)[CH]1 + [H] | 92.4
4-pyridyl: ClC1C=C(c2ccncc2)C1 | ClC1[CH]C(c2ccncc2)=C1 + [H] | 92.6
trifluoromethyl: FC(F)(F)C1=CC(Cl)C1 | FC(F)(F)C1=CC(Cl)[CH]1 + [H] | 93.7